# Geometry of C=C[C@@H](O/C=C/CC(=O)O)C(F)F, C8H10F2O3, calculated (gas phase, Å, at the energy minimum)

23
C=C[C@@H](O/C=C/CC(=O)O)C(F)F
C 1.9625 -0.5482 -1.9562
C 1.6988 0.6357 -1.4119
C 0.3153 1.1908 -1.2688
O 0.1150 1.7788 0.0064
C -0.1463 0.9418 1.0445
C -0.1757 -0.3904 1.0385
C -0.5092 -1.1555 2.2770
C -1.6334 -2.1359 2.0623
O -2.0932 -2.4629 1.0013
O -2.0653 -2.6491 3.2335
C 0.0705 2.3325 -2.2406
F 0.2713 1.8941 -3.5061
F -1.2164 2.7384 -2.1539
H 1.1687 -1.1922 -2.3119
H 2.9768 -0.9021 -2.0656
H 2.4983 1.2734 -1.0527
H -0.4426 0.4267 -1.4651
H -0.3475 1.5154 1.9391
H 0.0345 -0.9619 0.1480
H 0.3434 -1.7457 2.6253
H -0.7788 -0.4956 3.1013
H -2.7626 -3.2786 3.0117
H 0.7159 3.1905 -2.0560

Rotational constants (GHz): 1.430, 0.321, 0.306